Computed tautomers (gas phase, 298.15 K, from a machine-learned potential, ±0.5 kcal/mol)

{"tautomer_a": "CSC1=C(O)OCC1CO", "tautomer_b": "CSC1C(=O)OCC1CO", "delta_h_a_to_b_kcal_per_mol": -18.1, "delta_g_a_to_b_kcal_per_mol": -17.9}